**Computed effects of one substituent (isolated molecules)**

Length of the B-C bond

| substituent | molecule | length of the B-C bond (Å) |
| --- | --- | --- |
| acetyl | CC(=O)BCc1ccc(F)cc1 | 1.564 |
| mercapto | Fc1ccc(CBS)cc1 | 1.571 |
| 2-thienyl | Fc1ccc(CBc2cccs2)cc1 | 1.572 |
| 4-chlorophenyl | Fc1ccc(CBc2ccc(Cl)cc2)cc1 | 1.569 |
| cyclopropyl | Fc1ccc(CBC2CC2)cc1 | 1.572 |

Length of the C-C bond

| substituent | molecule | length of the C-C bond (Å) |
| --- | --- | --- |
| phenyl | C#Cc1cccc(C(=O)OCc2ccccc2)c1 | 1.488 |
| mercapto | C#Cc1cccc(C(=O)OCS)c1 | 1.485 |
| hydroxymethyl | C#Cc1cccc(C(=O)OCCO)c1 | 1.486 |
| carbamoyl | C#Cc1cccc(C(=O)OCC(N)=O)c1 | 1.484 |
| methylthio | C#Cc1cccc(C(=O)OCSC)c1 | 1.487 |

Length of the C=O bond

| substituent | molecule | length of the C=O bond (Å) |
| --- | --- | --- |
| aminomethyl | NCCNC(=O)CCl | 1.221 |
| formyl | O=CCNC(=O)CCl | 1.220 |
| hydroxy | O=C(CCl)NCO | 1.222 |
| acetoxy | CC(=O)OCNC(=O)CCl | 1.215 |
| 4-pyridyl | O=C(CCl)NCc1ccncc1 | 1.220 |